**Geometry (calculated, isolated molecules, Å, at the energy minimum)**

38
C12H22N2S2
C -0.41 -0.51 0.91
C -0.88 0.18 2.19
H -3.38 -3.57 2.58
C -0.04 0.49 -0.17
N 3.43 2.28 -2.19
H 4.55 3.58 -0.96
H -0.94 1.06 -0.45
C -3.16 -3.02 1.66
C 1.43 2.31 -0.79
H -1.05 -2.97 1.95
H -3.36 -2.53 -1.27
H 2.50 3.33 0.83
H -2.35 -3.85 -1.84
H 2.26 4.31 -0.62
H -3.98 -2.33 1.46
H -0.05 0.52 2.81
H -2.43 -0.83 0.31
H 4.20 1.99 -0.28
H -1.05 -1.75 -1.56
C 3.79 2.81 -0.88
N 1.05 1.36 0.25
C -1.54 -1.45 0.52
S -3.04 -4.27 0.36
C -1.85 -2.26 1.77
C 2.16 1.59 -1.95
H 2.39 0.57 -1.62
H 0.29 -0.04 -1.06
C -2.53 -3.18 -1.00
S -1.86 -1.04 3.13
C -1.29 -2.35 -0.68
H -0.45 -3.01 -0.48
H 0.75 1.88 1.07
H -1.51 1.04 1.95
H 0.55 2.85 -1.17
H 0.48 -1.11 1.14
H 3.26 3.06 -2.81
C 2.48 3.30 -0.26
H 1.58 1.53 -2.86

Structure: C1C[C@H](NC[C@H]2CS[C@H]3CSCC[C@H]23)CN1